Electron affinities of radicals (computed, gas phase, 298.15 K, machine-learned potential, ±1.9 kJ/mol):

radical             anion                electron affinity (kJ/mol)
C=C(C([O])=O)C1CC1  C=C(C(=O)[O-])C1CC1  334